Deprotonation enthalpies (calculated, gas phase, 298.15 K, ±0.03 eV)

OC(c1ccccc1)c1[nH]ncc1OC(F)(F)F

{"ion_formed": "OC(c1ccccc1)c1[n-]ncc1OC(F)(F)F", "atom": "N", "deprotonation_enthalpy_ev": 14.638}
{"ion_formed": "[O-]C(c1ccccc1)c1[nH]ncc1OC(F)(F)F", "atom": "O", "deprotonation_enthalpy_ev": 15.056}

OC(c1ccccc1)c1ccnnc1CCCc1ccccc1

{"ion_formed": "[O-]C(c1ccccc1)c1ccnnc1CCCc1ccccc1", "atom": "O", "deprotonation_enthalpy_ev": 15.162}

OC(c1cccnn1)c1cnncc1CCc1ccc[nH]1

{"ion_formed": "[O-]C(c1cccnn1)c1cnncc1CCc1ccc[nH]1", "atom": "O", "deprotonation_enthalpy_ev": 14.499}
{"ion_formed": "OC(c1cccnn1)c1cnncc1CCc1ccc[n-]1", "atom": "N", "deprotonation_enthalpy_ev": 14.693}

OC(c1cccs1)C1CCCc2cnoc21

{"ion_formed": "[O-]C(c1cccs1)C1CCCc2cnoc21", "atom": "O", "deprotonation_enthalpy_ev": 15.485}

OC(c1ccnnc1)C1CCCCCN1

{"ion_formed": "[O-]C(c1ccnnc1)C1CCCCCN1", "atom": "O", "deprotonation_enthalpy_ev": 15.376}

OC(c1ccsc1)C1CCCCC1

{"ion_formed": "[O-]C(c1ccsc1)C1CCCCC1", "atom": "O", "deprotonation_enthalpy_ev": 15.848}

OC(c1cnc2ccccc2n1)C1c2ccccc2NCC1Cl

{"ion_formed": "[O-]C(c1cnc2ccccc2n1)C1c2ccccc2NCC1Cl", "atom": "O", "deprotonation_enthalpy_ev": 15.205}
{"ion_formed": "OC(c1cnc2ccccc2n1)C1c2ccccc2[N-]CC1Cl", "atom": "N", "deprotonation_enthalpy_ev": 15.384}

OC(c1cncnc1)C1CCCCC1

{"ion_formed": "[O-]C(c1cncnc1)C1CCCCC1", "atom": "O", "deprotonation_enthalpy_ev": 15.567}